## Calculated proton affinities of COP(=O)(Cc1ccncc1)OC (isolated molecules, 298.15 K, ±0.6 kcal/mol)

{"ion_formed": "COP(=O)(Cc1cc[nH+]cc1)OC", "atom": "N", "proton_affinity_kcal_per_mol": 228.7}
{"ion_formed": "COP(=[OH+])(Cc1ccncc1)OC", "atom": "O", "proton_affinity_kcal_per_mol": 211.8}
{"ion_formed": "COP(=O)(Cc1ccncc1)[OH+]C", "atom": "O", "proton_affinity_kcal_per_mol": 184.0}